Cross cut from copper chloride, Cu11Cl11, computed

Root-mean-square spreads of the atoms along three axes (Å): as cut 3.5 × 3.0 × 1.3, relaxed 3.2 × 1.7 × 1.2

Energy released: 14.2 eV, ±2%